Computed geometry and vibrations (gas phase, Å, at the energy minimum)

**CC(=O)Nc1nc(C(F)(F)F)c2c([N+](=O)[O-])nnnc2n1, C8H4F3N7O3**

25
C8H4F3N7O3
N 1.076 -0.859 0.469
H -2.407 0.309 4.473
C 0.064 -0.359 1.248
N 0.071 -0.880 2.503
C 0.140 0.379 -1.336
C -1.908 0.291 3.511
C -0.113 0.831 -2.649
N -0.989 1.733 -2.961
F 2.707 -0.172 -2.483
N 0.516 0.211 -3.832
H -1.564 1.285 3.234
C -0.757 -0.657 3.625
O 1.086 0.936 -4.616
H -2.592 -0.030 2.729
F 3.367 -1.164 -0.699
O 0.365 -1.000 -3.909
N -1.658 1.900 -0.756
C 1.122 -0.498 -0.776
H 0.812 -1.541 2.683
C -0.759 0.921 -0.404
C 2.345 -1.028 -1.526
N -0.806 0.556 0.886
F 2.093 -2.207 -2.077
N -1.733 2.307 -1.966
O -0.479 -1.264 4.629

Harmonic vibrations (cm^-1): 20, 44, 61, 73, 95, 105, 127, 144, 155, 163, 197, 207, 245, 266, 301, 316, 342, 354, 384, 417, 486, 510, 537, 549, 559, 566, 594, 652, 684, 714, 718, 731, 759, 777, 781, 795, 850, 852, 887, 906, 973, 1035, 1050, 1065, 1096, 1205, 1226, 1244, 1247, 1278, 1288, 1355, 1385, 1410, 1417, 1434, 1459, 1465, 1482, 1546, 1587, 1604, 1630, 1647, 1792, 3071, 3147, 3183, 3591
Zero-point energy: 388 kJ/mol
Entropy at 298.15 K (vibrations below 60 cm^-1 counted as 60): 563.6 J/(mol K)
Rotational constants (GHz): 0.517, 0.227, 0.168

**CC(=O)Nc1nc(/C=N/c2cncnc2)no1, C9H8N6O2**

25
C9H8N6O2
H -2.339 2.795 3.405
H -3.746 2.337 2.464
H 3.633 -0.824 -2.075
C 0.468 -1.103 -0.068
C 1.407 -3.312 -1.691
C -3.120 3.179 2.752
H 0.386 -3.532 -1.401
C -0.348 -0.017 0.470
N -0.435 1.247 -0.049
C 3.201 -1.816 -2.085
N 3.939 -2.812 -2.567
N 2.129 -4.319 -2.180
C -1.265 1.800 0.781
C 3.364 -4.017 -2.577
H -3.711 3.924 3.273
H -1.326 3.603 -0.077
N 1.189 -0.921 -1.102
O -2.728 4.992 1.244
O -1.699 1.000 1.760
N -1.066 -0.239 1.541
C -2.530 3.840 1.544
C 1.913 -2.018 -1.592
N -1.697 3.086 0.706
H 3.960 -4.832 -2.962
H 0.419 -2.043 0.484

Harmonic vibrations (cm^-1): 28, 33, 48, 64, 79, 126, 150, 168, 200, 232, 268, 324, 358, 400, 419, 431, 485, 534, 552, 574, 625, 632, 662, 706, 738, 769, 781, 818, 878, 900, 930, 932, 980, 985, 1008, 1010, 1031, 1056, 1065, 1080, 1134, 1198, 1212, 1261, 1305, 1353, 1368, 1383, 1417, 1423, 1442, 1459, 1470, 1482, 1491, 1550, 1595, 1619, 1670, 1696, 1791, 3068, 3079, 3144, 3165, 3184, 3185, 3201, 3601
Zero-point energy: 473 kJ/mol
Entropy at 298.15 K (vibrations below 60 cm^-1 counted as 60): 511.5 J/(mol K)
Rotational constants (GHz): 2.155, 0.149, 0.142

**CC(=O)Nc1nc(C=O)c(S)nc1OC(F)(F)F, C8H6F3N3O3S**

24
C8H6F3N3O3S
C 0.212 -1.289 0.100
O -3.225 0.900 2.264
H -1.992 2.550 -0.048
N 1.243 -1.479 -0.655
H -2.685 3.191 1.469
S 3.149 -0.795 -2.276
H 1.031 2.973 -1.427
H 3.343 0.468 -2.693
H -0.950 2.786 1.334
O -0.375 -2.321 0.778
H -1.814 -0.817 1.525
C -2.294 1.134 1.527
C -1.960 2.510 1.038
C 1.190 0.850 -1.110
N 0.108 1.019 -0.314
F 0.063 -4.029 -0.590
C 1.768 -0.406 -1.290
N -1.502 0.055 1.126
C 0.125 -3.595 0.654
C 1.647 2.111 -1.725
O 2.589 2.238 -2.479
F 1.369 -3.681 1.083
C -0.400 -0.019 0.299
F -0.641 -4.357 1.410

Harmonic vibrations (cm^-1): 27, 33, 46, 67, 88, 98, 110, 139, 201, 205, 223, 236, 267, 279, 312, 347, 388, 405, 439, 453, 474, 488, 515, 554, 579, 584, 625, 666, 667, 692, 702, 726, 787, 825, 847, 903, 967, 981, 1022, 1034, 1066, 1132, 1184, 1223, 1224, 1275, 1293, 1309, 1364, 1380, 1416, 1437, 1444, 1464, 1483, 1529, 1586, 1645, 1738, 1777, 2634, 2989, 3069, 3145, 3180, 3600
Zero-point energy: 392 kJ/mol
Entropy at 298.15 K (vibrations below 60 cm^-1 counted as 60): 552.2 J/(mol K)
Rotational constants (GHz): 0.370, 0.336, 0.182

**CC(=O)Nc1nc(CCC[C@@H]2CN[C@@H]3OCS[C@@H]3C2)no1, C13H20N4O3S**

41
C13H20N4O3S
O 0.889 0.316 2.598
H -2.348 0.072 -3.952
H -2.798 -1.828 -2.534
C -1.133 -1.656 -1.156
H -1.122 -2.741 -1.277
H 2.011 0.464 0.156
H -0.857 -0.864 -3.813
H -2.325 -1.686 0.646
C 0.577 2.208 -1.931
H 0.721 -1.741 0.753
C -2.176 -1.042 -2.105
C 2.808 0.802 -0.508
O -0.447 3.002 -2.248
H 2.784 -0.310 2.976
C -0.254 -2.048 1.140
H -0.315 -3.131 1.011
C -0.429 -0.208 2.863
H -2.854 -0.385 -1.558
C -0.308 -1.712 2.627
N 0.412 0.960 -2.242
S 1.236 -2.144 3.479
H -0.282 0.520 0.243
C -1.336 -1.342 0.325
H 1.793 0.016 4.428
C -0.853 0.979 -2.795
N -1.418 0.387 2.040
H -1.504 1.371 2.248
H -2.032 0.700 0.091
H 1.591 3.840 -1.304
C 2.729 2.290 -0.655
C -1.565 -0.242 -3.264
H 2.678 0.299 -1.462
C -1.246 0.151 0.610
H -0.135 -1.308 -1.434
N 1.626 2.833 -1.328
C 1.791 -0.379 3.411
H -1.134 -2.220 3.123
O 3.542 3.060 -0.203
H 3.771 0.570 -0.068
H -0.670 -0.010 3.911
N -1.414 2.154 -2.843

Harmonic vibrations (cm^-1): 12, 24, 35, 51, 64, 88, 90, 97, 138, 158, 173, 181, 193, 240, 259, 280, 300, 330, 380, 387, 391, 398, 414, 448, 460, 500, 544, 548, 558, 584, 633, 642, 688, 720, 728, 735, 763, 791, 801, 825, 866, 887, 905, 908, 918, 931, 943, 966, 989, 1007, 1015, 1037, 1045, 1070, 1074, 1090, 1095, 1104, 1113, 1138, 1142, 1176, 1199, 1208, 1218, 1228, 1251, 1261, 1283, 1295, 1304, 1307, 1324, 1337, 1341, 1348, 1361, 1368, 1388, 1395, 1407, 1416, 1421, 1441, 1467, 1484, 1485, 1487, 1501, 1507, 1508, 1518, 1522, 1524, 1598, 1659, 1789, 3011, 3022, 3030, 3033, 3035, 3039, 3048, 3054, 3060, 3076, 3080, 3090, 3096, 3098, 3120, 3130, 3138, 3180, 3561, 3605
Zero-point energy: 896 kJ/mol
Entropy at 298.15 K (vibrations below 60 cm^-1 counted as 60): 608.5 J/(mol K)
Rotational constants (GHz): 0.378, 0.219, 0.161

**CC(=O)Nc1nc(CCC[C@@H]2CN[C@@H]3OCS[C@H]3C2)no1, C13H20N4O3S**

41
C13H20N4O3S
C -1.564 -1.526 1.249
O -2.596 -0.676 1.686
H -0.011 -2.102 -1.597
C 2.448 -0.716 -1.409
N -1.242 -1.283 -0.130
C 2.939 0.678 -1.818
H -3.377 -1.754 3.271
C -0.358 -1.212 2.110
H 2.524 -0.529 0.721
N 0.861 2.021 -1.312
H 1.751 -2.881 0.011
H 0.430 -3.200 2.017
S -1.061 -1.245 3.777
H 3.302 -1.397 -1.400
H -3.161 0.006 3.513
C -1.857 3.319 -0.641
H -1.468 3.924 -2.543
C 1.078 -2.060 0.280
C -0.207 -2.247 -0.536
C 0.076 2.697 -2.091
H 3.486 1.135 -0.992
H -1.863 -2.577 1.430
C -1.408 2.432 0.476
H 1.768 -1.080 -2.182
H -2.148 2.498 1.266
C 1.816 1.576 -2.203
H -1.314 1.400 0.136
C 1.769 -0.734 -0.043
O -2.864 3.987 -0.622
O 0.456 2.736 -3.369
N 1.647 1.968 -3.434
H 3.611 0.609 -2.671
N -1.070 3.369 -1.801
H -2.071 -1.417 -0.697
C 0.759 -2.185 1.782
H -0.554 -3.282 -0.404
H 1.041 0.074 0.007
H -0.428 2.741 0.836
C -2.740 -0.892 3.072
H 1.652 -1.983 2.375
H -0.051 -0.192 1.882

Harmonic vibrations (cm^-1): 19, 22, 39, 60, 72, 79, 87, 104, 148, 152, 180, 210, 218, 244, 259, 274, 296, 337, 351, 389, 396, 406, 422, 447, 484, 508, 520, 547, 558, 574, 632, 650, 669, 718, 728, 763, 789, 797, 807, 842, 871, 897, 907, 917, 932, 946, 959, 987, 1001, 1008, 1022, 1035, 1044, 1072, 1081, 1085, 1106, 1113, 1116, 1136, 1148, 1165, 1194, 1210, 1230, 1237, 1254, 1262, 1270, 1299, 1302, 1316, 1328, 1338, 1348, 1355, 1360, 1378, 1383, 1398, 1417, 1421, 1426, 1434, 1467, 1471, 1480, 1482, 1494, 1497, 1507, 1513, 1519, 1523, 1600, 1662, 1786, 2879, 2958, 3022, 3024, 3034, 3039, 3046, 3052, 3052, 3077, 3081, 3095, 3102, 3116, 3122, 3128, 3142, 3178, 3516, 3610
Zero-point energy: 896 kJ/mol
Entropy at 298.15 K (vibrations below 60 cm^-1 counted as 60): 605.6 J/(mol K)
Rotational constants (GHz): 0.379, 0.203, 0.147